Geometry and vibrations of N#CNC[C@H]1CC[C@H]2CCCC[C@@]2(Sc2cccnc2)C1, C17H23N3S, calculated (gas phase, Å, at the energy minimum):

44
N#CNC[C@H]1CC[C@H]2CCCC[C@@]2(Sc2cccnc2)C1
N -1.59 -4.30 0.90
C -1.47 -3.39 1.62
N -1.36 -2.37 2.48
C -2.15 -1.17 2.20
C -1.80 -0.45 0.90
C -2.77 0.73 0.69
C -2.15 1.84 -0.18
C -1.20 1.22 -1.21
C -0.83 2.15 -2.36
C 0.19 3.22 -1.99
C 1.45 2.56 -1.45
C 1.11 1.73 -0.22
C 0.04 0.66 -0.46
S 0.64 -0.67 -1.60
C 1.85 -1.53 -0.66
C 1.55 -2.77 -0.08
C 2.54 -3.43 0.63
C 3.79 -2.83 0.75
N 4.11 -1.66 0.19
C 3.15 -1.04 -0.51
C -0.37 0.07 0.90
H -0.41 -2.19 2.76
H -3.20 -1.47 2.19
H -2.01 -0.50 3.05
H -1.91 -1.16 0.08
H -3.05 1.15 1.66
H -3.68 0.37 0.23
H -2.93 2.40 -0.69
H -1.61 2.55 0.45
H -1.73 0.37 -1.64
H -0.41 1.55 -3.18
H -1.75 2.60 -2.75
H -0.23 3.89 -1.24
H 0.42 3.83 -2.87
H 1.89 1.93 -2.22
H 2.20 3.31 -1.18
H 1.99 1.26 0.21
H 0.72 2.41 0.55
H 0.56 -3.19 -0.20
H 2.34 -4.39 1.09
H 4.58 -3.32 1.31
H 3.43 -0.11 -0.98
H -0.29 0.86 1.65
H 0.34 -0.71 1.19

Harmonic vibrations (cm^-1): 17, 35, 54, 66, 80, 91, 108, 142, 152, 176, 196, 224, 243, 248, 289, 331, 344, 357, 371, 389, 404, 414, 417, 442, 460, 466, 516, 524, 548, 582, 623, 638, 645, 653, 728, 746, 763, 794, 820, 825, 863, 874, 889, 911, 929, 958, 960, 969, 980, 990, 1015, 1022, 1036, 1037, 1053, 1056, 1074, 1100, 1120, 1123, 1132, 1136, 1141, 1157, 1165, 1168, 1179, 1207, 1214, 1229, 1256, 1257, 1269, 1288, 1306, 1319, 1323, 1334, 1349, 1352, 1355, 1372, 1376, 1386, 1389, 1399, 1403, 1411, 1417, 1435, 1478, 1482, 1488, 1490, 1492, 1496, 1496, 1496, 1506, 1515, 1605, 1613, 2282, 3001, 3007, 3011, 3020, 3021, 3030, 3031, 3036, 3041, 3054, 3066, 3068, 3070, 3072, 3080, 3086, 3089, 3107, 3172, 3176, 3188, 3205, 3588
Zero-point energy: 10.307 eV
Entropy at 298.15 K (vibrations below 60 cm^-1 counted as 60): 592.2 J/(mol K)
Rotational constants (GHz): 0.355, 0.275, 0.178